**Conformers (calculated, gas phase, atoms numbered as in the SMILES, hydrogens last, ±0.004 eV)**

C1N[C@@H]2CSC[C@@H]12:

conformer: shape, relative energy (eV)
1: differs in other angles, 0.000
2: differs in other angles, 0.128

chloromethylcyclohexane, ClCC1CCCCC1:

1: Cl1-C2-C3-C4 173°; C2 on C3 equatorial, 0.000
2: Cl1-C2-C3-C4 -63°; C2 on C3 equatorial, 0.013
3: Cl1-C2-C3-C4 64°; C2 on C3 axial, 0.068
4: Cl1-C2-C3-C4 -65°; C2 on C3 axial, 0.204
5: Cl1-C2-C3-C4 -171°, 0.255

OCc1ccn[nH]1:

1: H8-O1-C2-C3 -60°; O1-C2-C3-C4 137°, 0.000
2: H8-O1-C2-C3 171°; O1-C2-C3-C4 165°, 0.029
3: H8-O1-C2-C3 -180°; O1-C2-C3-C4 180°, 0.031
4: H8-O1-C2-C3 48°; O1-C2-C3-C4 44°, 0.070

C[Si](C)(C)c1cc(NCc2nnsn2)cc(C(=O)O)c1:

1: C1-Si2-C5-C6 179°; C6-C7-N8-C9 -21°; C7-N8-C9-C10 -58°; N8-C9-C10-N11 -56°; C15-C16-C17-O18 1°, 0.000
2: C1-Si2-C5-C6 18°; C6-C7-N8-C9 22°; C7-N8-C9-C10 57°; N8-C9-C10-N11 55°; C15-C16-C17-O18 178°, 0.019
3: C1-Si2-C5-C6 -170°; C6-C7-N8-C9 -162°; C7-N8-C9-C10 60°; N8-C9-C10-N11 51°; C15-C16-C17-O18 0°, 0.027
4: C1-Si2-C5-C6 109°; C6-C7-N8-C9 -160°; C7-N8-C9-C10 59°; N8-C9-C10-N11 51°; C15-C16-C17-O18 -179°, 0.028
5: C1-Si2-C5-C6 116°; C6-C7-N8-C9 -165°; C7-N8-C9-C10 167°; N8-C9-C10-N11 166°; C15-C16-C17-O18 0°, 0.041

c1cc(NCC2CC2)on1:

1: C2-C3-N4-C5 -23°; C3-N4-C5-C6 -72°; N4-C5-C6-C7 -154°, 0.000
2: C2-C3-N4-C5 162°; C3-N4-C5-C6 179°; N4-C5-C6-C7 82°, 0.027
3: C2-C3-N4-C5 -157°; C3-N4-C5-C6 70°; N4-C5-C6-C7 82°, 0.027
4: C2-C3-N4-C5 -155°; C3-N4-C5-C6 75°; N4-C5-C6-C7 -153°, 0.033
5: C2-C3-N4-C5 28°; C3-N4-C5-C6 80°; N4-C5-C6-C7 -156°, 0.044

C=CCCC(=O)C(=O)CCN:

1: C1-C2-C3-C4 -113°; C2-C3-C4-C5 52°; C3-C4-C5-O6 -125°; C4-C5-C7-O8 28°; C5-C7-C9-C10 177°, 0.000
2: C1-C2-C3-C4 0°; C2-C3-C4-C5 75°; C3-C4-C5-O6 8°; C4-C5-C7-O8 -18°; C5-C7-C9-C10 -92°, 0.011
3: C1-C2-C3-C4 -117°; C2-C3-C4-C5 -68°; C3-C4-C5-O6 -8°; C4-C5-C7-O8 24°; C5-C7-C9-C10 89°, 0.011
4: C1-C2-C3-C4 119°; C2-C3-C4-C5 177°; C3-C4-C5-O6 0°; C4-C5-C7-O8 -28°; C5-C7-C9-C10 -52°, 0.017
5: C1-C2-C3-C4 -116°; C2-C3-C4-C5 60°; C3-C4-C5-O6 87°; C4-C5-C7-O8 -20°; C5-C7-C9-C10 -173°, 0.040